# Acidities (calculated, isolated molecules, 298.15 K, machine-learned potential, ±0.5 kcal/mol)

## COB(O)c1nnns1

| ion formed | atom | deprotonation enthalpy (kcal/mol) |
| --- | --- | --- |
| COB([O-])c1nnns1 | O | 339.3 |

## COB(O)n1cc(B(O)O)nn1

| ion formed | atom | deprotonation enthalpy (kcal/mol) |
| --- | --- | --- |
| COB([O-])n1cc(B(O)O)nn1 | O | 341.8 |
| COB(O)n1cc(B([O-])O)nn1 | O | 355.7 |

## COC#CC1CCCN1

| ion formed | atom | deprotonation enthalpy (kcal/mol) |
| --- | --- | --- |
| COC#CC1CCC[N-]1 | N | 386.2 |

## COC(=Nc1nc(CCO)c(N(C)C)o1)c1ncco1

| ion formed | atom | deprotonation enthalpy (kcal/mol) |
| --- | --- | --- |
| COC(=Nc1nc(CC[O-])c(N(C)C)o1)c1ncco1 | O | 369.6 |

## COC(=O)C(=Cc1cccnc1)Cc1[nH]nc2cccnc12

| ion formed | atom | deprotonation enthalpy (kcal/mol) |
| --- | --- | --- |
| COC(=O)C(=Cc1cccnc1)Cc1[n-]nc2cccnc12 | N | 337.7 |